# Bonds broken and formed, calculated (isolated molecules, 298.15 K, bond dissociation enthalpies in kJ/mol, ±2 kJ/mol)

NC(=O)c1nc(CO)cs1 + hydrogen chloride, Cl -> NCl + O=Cc1nc(CO)cs1: ΔH 219.8 kJ/mol
  broken: N-C in NC(=O)c1nc(CO)cs1 432.8, Cl-H in hydrogen chloride, Cl 431.1
  formed: N-Cl in NCl 256.4, C-H in O=Cc1nc(CO)cs1 387.7